## Bond strengths, calculated (gas phase, 298.15 K, some bonds left out, ±2 kJ/mol)

### OB(O)C1C=CNC=C1

bond: radicals formed | bond dissociation enthalpy (kJ/mol)
C-H: OB(O)[C]1C=CNC=C1 + [H] (hydrogen atom) | 269
C-B: O[B]O + [CH]1C=CNC=C1 | 310
N-H: OB(O)C1C=C[N]C=C1 + [H] (hydrogen atom) | 331
C-H: OB(O)C1C=[C]NC=C1 + [H] (hydrogen atom) | 465
C-H: OB(O)C1[C]=CNC=C1 + [H] (hydrogen atom) | 471
B-O: [OH] (hydroxyl radical) + O[B]C1C=CNC=C1 | 630

### C#CCC(CCl)CC=O

C-C: C#C[CH2] + O=CC[CH]CCl | 326
C-C: C#CC[CH]CCl + [CH2]C=O | 345
C-C: C#CCC([CH2])CCl + [CH]=O (formyl radical) | 353
C-Cl: C#CCC([CH2])CC=O + [Cl] (chlorine atom) | 359
C-C: C#CC[CH]CC=O + [CH2]Cl | 373
C-H: C#CCC(CCl)C[C]=O + [H] (hydrogen atom) | 376
C-H: C#C[CH]C(CCl)CC=O + [H] (hydrogen atom) | 377
C-H: C#CCC([CH]C=O)CCl + [H] (hydrogen atom) | 387
C-H: C#CC[C](CCl)CC=O + [H] (hydrogen atom) | 410
C-H: C#CCC([CH]Cl)CC=O + [H] (hydrogen atom) | 411
C-C: [C]#C + [CH2]C(CCl)CC=O | 528
C-H: [C]#CCC(CCl)CC=O + [H] (hydrogen atom) | 558

### C=C=Cc1ccc(Cl)cc1

C-H: [CH]=C=Cc1ccc(Cl)cc1 + [H] (hydrogen atom) | 351
C-H: C=C=[C]c1ccc(Cl)cc1 + [H] (hydrogen atom) | 362
C-C: [CH]=C=C + Clc1cc[c]cc1 | 403
C-Cl: C=C=Cc1cc[c]cc1 + [Cl] (chlorine atom) | 407
C-H: C=C=Cc1[c]cc(Cl)cc1 + [H] (hydrogen atom) | 474
C-H: C=C=Cc1c[c]c(Cl)cc1 + [H] (hydrogen atom) | 478

### COC(=O)CC(C=O)S(C)(=O)=O

C-S: COC(=O)C[CH]C=O + C[S](=O)=O | 253
C-S: COC(=O)CC(C=O)[S](=O)=O + [CH3] (methyl radical) | 302
C-C: COC(=O)C[CH]S(C)(=O)=O + [CH]=O (formyl radical) | 341
C-C: [CH2]C(=O)OC + CS(=O)(=O)[CH]C=O | 351
C-O: [CH3] (methyl radical) + CS(=O)(=O)C(C=O)CC([O])=O | 376
C-H: COC(=O)CC([C]=O)S(C)(=O)=O + [H] (hydrogen atom) | 383
C-H: COC(=O)C[C](C=O)S(C)(=O)=O + [H] (hydrogen atom) | 386
C-C: CO[C]=O + [CH2]C(C=O)S(C)(=O)=O | 388
C-H: COC(=O)[CH]C(C=O)S(C)(=O)=O + [H] (hydrogen atom) | 399
C-H: [CH2]OC(=O)CC(C=O)S(C)(=O)=O + [H] (hydrogen atom) | 419
C-O: C[O] (methoxy radical) + CS(=O)(=O)C(C=O)C[C]=O | 425
C-H: [CH2]S(=O)(=O)C(C=O)CC(=O)OC + [H] (hydrogen atom) | 435

### CC(=O)c1cc2cccc(-c3ccccc3)c2[nH]1

C-C: [CH3] (methyl radical) + O=[C]c1cc2cccc(-c3ccccc3)c2[nH]1 | 367
N-H: CC(=O)C1=Cc2cccc(-c3ccccc3)c2[N]1 + [H] (hydrogen atom) | 398
C-H: [CH2]C(=O)c1cc2cccc(-c3ccccc3)c2[nH]1 + [H] (hydrogen atom) | 402
C-C: C[C]=O (acetyl radical) + [c]1cc2cccc(-c3ccccc3)c2[nH]1 | 455
C-H: CC(=O)c1cc2cccc(-c3c[c]ccc3)c2[nH]1 + [H] (hydrogen atom) | 471
C-H: CC(=O)c1cc2cccc(-c3cc[c]cc3)c2[nH]1 + [H] (hydrogen atom) | 473
C-H: CC(=O)c1cc2cccc(-c3[c]cccc3)c2[nH]1 + [H] (hydrogen atom) | 473
C-H: CC(=O)c1cc2c[c]cc(-c3ccccc3)c2[nH]1 + [H] (hydrogen atom) | 473
C-H: CC(=O)c1cc2cc[c]c(-c3ccccc3)c2[nH]1 + [H] (hydrogen atom) | 473
C-H: CC(=O)c1cc2[c]ccc(-c3ccccc3)c2[nH]1 + [H] (hydrogen atom) | 475
C-H: CC(=O)c1[c]c2cccc(-c3ccccc3)c2[nH]1 + [H] (hydrogen atom) | 500
C-C: CC(=O)c1cc2ccc[c]c2[nH]1 + [c]1ccccc1 (phenyl radical) | 502

### CC(=O)CC(c1ccccc1)S(C)=O

C-S: CC(=O)C[CH]c1ccccc1 + C[S]=O | 185
C-S: CC(=O)CC([S]=O)c1ccccc1 + [CH3] (methyl radical) | 232
C-C: [CH2]C(C)=O + CS(=O)[CH]c1ccccc1 | 318
C-C: C[C]=O (acetyl radical) + [CH2]C(c1ccccc1)S(C)=O | 350
C-C: [CH3] (methyl radical) + CS(=O)C(C[C]=O)c1ccccc1 | 358
C-H: CC(=O)C[C](c1ccccc1)S(C)=O + [H] (hydrogen atom) | 368
C-H: CC(=O)[CH]C(c1ccccc1)S(C)=O + [H] (hydrogen atom) | 386
C-H: [CH2]C(=O)CC(c1ccccc1)S(C)=O + [H] (hydrogen atom) | 404
C-C: CC(=O)C[CH]S(C)=O + [c]1ccccc1 (phenyl radical) | 426
C-H: [CH2]S(=O)C(CC(C)=O)c1ccccc1 + [H] (hydrogen atom) | 426
C-H: CC(=O)CC(c1[c]cccc1)S(C)=O + [H] (hydrogen atom) | 470
C-H: CC(=O)CC(c1c[c]ccc1)S(C)=O + [H] (hydrogen atom) | 472
C-H: CC(=O)CC(c1cc[c]cc1)S(C)=O + [H] (hydrogen atom) | 473

### Cc1cccc(S(=O)(=O)NC[N+](=O)[O-])c1

C-N: [CH2]NS(=O)(=O)c1cccc(C)c1 + O=[N+][O-] | 242
N-S: Cc1cccc([S](=O)=O)c1 + [NH]C[N+](=O)[O-] | 309
C-S: Cc1c[c]ccc1 + O=[N+]([O-])CN[S](=O)=O | 367
C-H: Cc1cccc(S(=O)(=O)N[CH][N+](=O)[O-])c1 + [H] (hydrogen atom) | 378
C-H: [CH2]c1cccc(S(=O)(=O)NC[N+](=O)[O-])c1 + [H] (hydrogen atom) | 378
C-N: Cc1cccc(S([NH])(=O)=O)c1 + [CH2][N+](=O)[O-] | 380
C-C: [CH3] (methyl radical) + O=[N+]([O-])CNS(=O)(=O)c1c[c]ccc1 | 439
N-H: Cc1cccc(S(=O)(=O)[N]C[N+](=O)[O-])c1 + [H] (hydrogen atom) | 449
C-H: Cc1[c]ccc(S(=O)(=O)NC[N+](=O)[O-])c1 + [H] (hydrogen atom) | 473
C-H: Cc1c[c]cc(S(=O)(=O)NC[N+](=O)[O-])c1 + [H] (hydrogen atom) | 474
C-H: Cc1[c]c(S(=O)(=O)NC[N+](=O)[O-])ccc1 + [H] (hydrogen atom) | 478
C-H: Cc1cc[c]c(S(=O)(=O)NC[N+](=O)[O-])c1 + [H] (hydrogen atom) | 482

### C1CCSCC1

C-H: [CH]1CCCCS1 + [H] (hydrogen atom) | 390
C-H: [CH]1CCCSC1 + [H] (hydrogen atom) | 411
C-H: [CH]1CCSCC1 + [H] (hydrogen atom) | 415